## Bond dissociation enthalpies (calculated, isolated molecules, 298.15 K, from a machine-learned potential, ±0.5 kcal/mol)

### N#Cc1ccc(C=O)s1

| bond | radicals formed | bond dissociation enthalpy (kcal/mol) |
| --- | --- | --- |
| C-C | [C]#N + O=Cc1cc[c]s1 | 135.0 |
| C-C | N#Cc1cc[c]s1 + formyl radical ([CH]=O) | 103.0 |
| C-H | N#Cc1[c]cc(C=O)s1 + hydrogen atom ([H]) | 117.4 |
| C-H | N#Cc1c[c]c(C=O)s1 + hydrogen atom ([H]) | 116.8 |
| C-H | N#Cc1ccc([C]=O)s1 + hydrogen atom ([H]) | 90.9 |

### N#Cc1ccc(CN)s1

| bond | radicals formed | bond dissociation enthalpy (kcal/mol) |
| --- | --- | --- |
| C-C | [C]#N + NCc1cc[c]s1 | 137.0 |
| C-C | N#Cc1cc[c]s1 + [CH2]N | 100.8 |
| C-N | [CH2]c1ccc(C#N)s1 + amino radical ([NH2]) | 69.8 |
| C-H | N#Cc1[c]cc(CN)s1 + hydrogen atom ([H]) | 116.8 |
| C-H | N#Cc1c[c]c(CN)s1 + hydrogen atom ([H]) | 115.3 |
| C-H | N#Cc1ccc([CH]N)s1 + hydrogen atom ([H]) | 77.4 |
| N-H | N#Cc1ccc(C[NH])s1 + hydrogen atom ([H]) | 100.6 |

### N#Cc1ccc(Cl)s1

| bond | radicals formed | bond dissociation enthalpy (kcal/mol) |
| --- | --- | --- |
| C-C | [C]#N + Clc1cc[c]s1 | 136.4 |
| C-Cl | N#Cc1cc[c]s1 + chlorine atom ([Cl]) | 97.3 |
| C-H | N#Cc1[c]cc(Cl)s1 + hydrogen atom ([H]) | 117.1 |
| C-H | N#Cc1c[c]c(Cl)s1 + hydrogen atom ([H]) | 117.9 |

### N#Cc1ccc(N)s1

| bond | radicals formed | bond dissociation enthalpy (kcal/mol) |
| --- | --- | --- |
| C-C | [C]#N + Nc1cc[c]s1 | 138.7 |
| C-N | N#Cc1cc[c]s1 + amino radical ([NH2]) | 106.6 |
| C-H | N#Cc1[c]cc(N)s1 + hydrogen atom ([H]) | 116.6 |
| C-H | N#Cc1c[c]c(N)s1 + hydrogen atom ([H]) | 116.9 |
| N-H | N#Cc1ccc([NH])s1 + hydrogen atom ([H]) | 82.5 |

### N#Cc1ccc(O)s1

| bond | radicals formed | bond dissociation enthalpy (kcal/mol) |
| --- | --- | --- |
| C-C | [C]#N + Oc1cc[c]s1 | 138.2 |
| C-O | N#Cc1cc[c]s1 + hydroxyl radical ([OH]) | 111.6 |
| C-H | N#Cc1[c]cc(O)s1 + hydrogen atom ([H]) | 116.8 |
| C-H | N#Cc1c[c]c(O)s1 + hydrogen atom ([H]) | 117.2 |
| O-H | N#Cc1ccc([O])s1 + hydrogen atom ([H]) | 72.3 |

### NC(=O)c1ccc(-c2ccccc2)s1

| bond | radicals formed | bond dissociation enthalpy (kcal/mol) |
| --- | --- | --- |
| C-N | amino radical ([NH2]) + O=[C]c1ccc(-c2ccccc2)s1 | 96.8 |
| C-C | N[C]=O + [c]1ccc(-c2ccccc2)s1 | 105.8 |
| C-C | NC(=O)c1cc[c]s1 + phenyl radical ([c]1ccccc1) | 123.4 |
| N-H | [NH]C(=O)c1ccc(-c2ccccc2)s1 + hydrogen atom ([H]) | 110.1 |
| C-H | NC(=O)c1[c]cc(-c2ccccc2)s1 + hydrogen atom ([H]) | 114.3 |
| C-H | NC(=O)c1c[c]c(-c2ccccc2)s1 + hydrogen atom ([H]) | 115.1 |
| C-H | NC(=O)c1ccc(-c2[c]cccc2)s1 + hydrogen atom ([H]) | 112.7 |
| C-H | NC(=O)c1ccc(-c2c[c]ccc2)s1 + hydrogen atom ([H]) | 112.9 |
| C-H | NC(=O)c1ccc(-c2cc[c]cc2)s1 + hydrogen atom ([H]) | 113.1 |

### NC(=O)c1ccc(Br)s1

| bond | radicals formed | bond dissociation enthalpy (kcal/mol) |
| --- | --- | --- |
| C-N | amino radical ([NH2]) + O=[C]c1ccc(Br)s1 | 97.1 |
| C-C | N[C]=O + Brc1cc[c]s1 | 105.5 |
| C-Br | NC(=O)c1cc[c]s1 + bromine atom ([Br]) | 83.4 |
| N-H | [NH]C(=O)c1ccc(Br)s1 + hydrogen atom ([H]) | 110.5 |
| C-H | NC(=O)c1[c]cc(Br)s1 + hydrogen atom ([H]) | 114.3 |
| C-H | NC(=O)c1c[c]c(Br)s1 + hydrogen atom ([H]) | 116.9 |

### NC(=O)c1ccc(Cc2ccccc2)s1

| bond | radicals formed | bond dissociation enthalpy (kcal/mol) |
| --- | --- | --- |
| C-N | amino radical ([NH2]) + O=[C]c1ccc(Cc2ccccc2)s1 | 96.6 |
| C-C | N[C]=O + [c]1ccc(Cc2ccccc2)s1 | 105.7 |
| C-C | NC(=O)c1cc[c]s1 + benzyl radical ([CH2]c1ccccc1) | 95.8 |
| C-C | [CH2]c1ccc(C(N)=O)s1 + phenyl radical ([c]1ccccc1) | 87.1 |
| N-H | [NH]C(=O)c1ccc(Cc2ccccc2)s1 + hydrogen atom ([H]) | 110.2 |
| C-H | NC(=O)c1[c]cc(Cc2ccccc2)s1 + hydrogen atom ([H]) | 114.1 |
| C-H | NC(=O)c1c[c]c(Cc2ccccc2)s1 + hydrogen atom ([H]) | 115.6 |
| C-H | NC(=O)c1ccc([CH]c2ccccc2)s1 + hydrogen atom ([H]) | 80.3 |
| C-H | NC(=O)c1ccc(Cc2[c]cccc2)s1 + hydrogen atom ([H]) | 112.8 |
| C-H | NC(=O)c1ccc(Cc2c[c]ccc2)s1 + hydrogen atom ([H]) | 112.7 |
| C-H | NC(=O)c1ccc(Cc2cc[c]cc2)s1 + hydrogen atom ([H]) | 113.0 |